## Reaction thermochemistry (computed, gas phase, 298.15 K, ±0.03 eV)

| reaction | heat of reaction (eV) |
| --- | --- |
| ethane (CC) + CC(C)C1COOO1 -> CC(C)(C)C1COOO1 + methane (C) | -0.192 |
| CC(C)(C)C1OOOC1Cl + hydrogen chloride (Cl) -> CC(C)(C)C1COOO1 + chlorine (ClCl) | 1.378 |
| CC(C)(C)C1(Cl)COOO1 + hydrogen chloride (Cl) -> CC(C)(C)C1COOO1 + chlorine (ClCl) | 1.269 |